Calculated positions (Å), displacements from the relaxed shape (Å), forces (eV/Å, ±0.009) and work on the way back, half of force times distance (eV), a distorted molecule. Atoms in the order of the SMILES, hydrogens last

CCN(C)C(=O)CB(O)O:

atom	x (Å)	y (Å)	z (Å)	dx (Å)	dy (Å)	dz (Å)	Fx (eV/Å)	Fy (eV/Å)	Fz (eV/Å)	work (eV)
C1	0.20	1.38	2.12	-0.05	0.01	-0.04	2.28	-0.69	2.05	0.10
C2	1.16	0.76	1.10	-0.01	0.04	-0.03	-0.49	-2.20	1.28	0.06
N3	0.70	0.88	-0.25	0.02	0.02	-0.02	-0.38	0.49	-0.61	-0.01
C4	0.80	2.21	-0.84	0.00	0.04	0.01	-0.53	-1.31	-1.58	0.03
C5	-0.10	-0.03	-0.86	-0.02	0.04	0.00	0.89	-1.54	1.80	0.04
O6	-0.62	0.17	-1.93	-0.03	-0.02	0.03	-0.81	1.11	-1.96	0.03
C7	-0.26	-1.40	-0.21	0.01	0.01	-0.02	0.81	-0.44	0.86	0.01
B8	-1.27	-2.42	-0.94	-0.04	0.00	0.01	1.28	0.77	-0.11	0.03
O9	-1.79	-2.13	-2.14	0.02	0.01	0.00	-0.54	-0.52	-0.01	0.01
O10	-1.43	-3.62	-0.33	0.03	0.00	0.01	-1.28	-0.96	-0.70	0.02
H11	0.12	2.41	1.93	0.00	-0.02	-0.02	-0.46	1.33	-0.30	0.01
H12	-0.75	0.90	2.15	-0.02	0.00	0.01	-0.74	-0.33	-0.17	-0.01
H13	0.67	1.31	3.18	0.00	0.04	0.02	-0.74	-0.06	-1.76	0.02
H14	1.28	-0.35	1.35	-0.03	-0.02	0.00	-0.07	1.44	-0.40	0.01
H15	2.15	1.18	1.17	-0.01	-0.01	0.00	0.43	0.37	0.05	0.00
H16	0.87	2.09	-1.95	0.00	0.04	-0.02	-0.12	0.20	0.85	0.00
H17	-0.06	2.83	-0.62	-0.01	0.02	0.01	-0.19	0.24	0.14	0.00
H18	1.70	2.64	-0.49	-0.01	0.00	-0.01	0.93	0.73	0.44	0.01
H19	0.76	-1.89	-0.08	0.06	0.00	-0.01	-1.32	0.56	-0.31	0.04
H20	-0.61	-1.29	0.83	0.03	-0.01	0.00	0.12	0.03	-0.28	0.00
H21	-1.51	-1.24	-2.38	0.02	0.01	0.02	0.08	0.29	-0.06	0.00
H22	-2.06	-4.16	-0.88	-0.02	0.01	-0.02	0.84	0.52	0.78	0.01

Sum of the work: 0.42 eV. Energy above the relaxed shape: 0.41 eV